Isomers (calculated, gas phase, 298.15 K):

C6H10BrCl (±0.18 kcal/mol)

| isomer | relative enthalpy (kcal/mol) |
| --- | --- |
| Cl[C@H]1CCC[C@H](Br)C1 | 0.0 |
| Cl[C@H]1CCC[C@@H](Br)C1 | 0.2 |

C11H19N3O2S (±0.7 kcal/mol)

| isomer | relative enthalpy (kcal/mol) |
| --- | --- |
| Cc1ccc(CS(C)(=O)=O)c(NN)c1N(C)C | 0.0 |
| C=C(CN)c1cnsc1C[C@H](C)[C@H](NO)OC | 22.6 |

C12H15F3N4O2S (±0.9 kcal/mol)

| isomer | relative enthalpy (kcal/mol) |
| --- | --- |
| CC(=O)c1nc(COC(F)(F)F)nc2c1CCC[C@](N)(S)N2 | 0.0 |
| C[C@H](c1c(C(C)(C)C)csc1OC(F)(F)F)n1nnnc1O | 43.4 |

C4H7FOS (±0.17 kcal/mol)

| isomer | relative enthalpy (kcal/mol) |
| --- | --- |
| O[C@H](/C=C\S)CF | 0.0 |
| O[C@H](/C=C/S)CF | 0.1 |